# Calculated reaction enthalpies from bond strengths (isolated molecules, 298.15 K, bond dissociation enthalpies in kcal/mol, ±0.6 kcal/mol)

COC(=O)CC(C)CCN(C)C + BrBr (bromine) → CN(C)CBr + COC(=O)CC(C)CBr
Broken: C-C in COC(=O)CC(C)CCN(C)C 82.2, Br-Br in BrBr (bromine) 46.0
Formed: C-Br in CN(C)CBr 69.2, C-Br in COC(=O)CC(C)CBr 72.4
ΔH = 128.2 - 141.6 = -13.4 kcal/mol

COC(=O)CC(C=O)CCC(C)(C)C + [H][H] (hydrogen) → COC(=O)CCC=O + CCC(C)(C)C
Broken: C-C in COC(=O)CC(C=O)CCC(C)(C)C 79.7, H-H in [H][H] (hydrogen) 104.1
Formed: C-H in COC(=O)CCC=O 92.2, C-H in CCC(C)(C)C 100.7
ΔH = 183.8 - 192.9 = -9.1 kcal/mol